**Bonds broken and formed (calculated, isolated molecules, 298.15 K, bond dissociation enthalpies in kJ/mol, ±2 kJ/mol)**

COC(C)(O)S(C)(=O)=O + hydrogen ([H][H]) → methanol (CO) + CC(O)S(C)(=O)=O; broken O-C in COC(C)(O)S(C)(=O)=O 352.6, H-H in hydrogen ([H][H]) 435.4; formed O-H in methanol (CO) 438.1, C-H in CC(O)S(C)(=O)=O 386.0; ΔH 788.0 - 824.1 = -36.1 kJ/mol